Conformers (computed, isolated molecules, atoms numbered as in the SMILES, hydrogens last, from a machine-learned potential, ±0.004 eV)

CC[C@@](N)(O)CC(=O)OC:

conformer: shape, relative energy (eV)
1: C1-C2-C3-N4 -61°; C2-C3-N4-H16 176°; C2-C3-O5-H18 177°; C2-C3-C6-C7 -177°; C3-C6-C7-O8 11°; hydrogen bond O5-H···O8 2.10 Å, 0.000
2: C1-C2-C3-N4 62°; C2-C3-N4-H16 58°; C2-C3-O5-H18 179°; C2-C3-C6-C7 -175°; C3-C6-C7-O8 9°; hydrogen bond O5-H···O8 2.09 Å, 0.008
3: C1-C2-C3-N4 -60°; C2-C3-N4-H16 60°; C2-C3-O5-H18 70°; C2-C3-C6-C7 -65°; C3-C6-C7-O8 -25°; hydrogen bond O5-H···O8 1.98 Å, 0.030
4: C1-C2-C3-N4 -178°; C2-C3-N4-H16 -79°; C2-C3-O5-H18 -156°; C2-C3-C6-C7 56°; C3-C6-C7-O8 53°; hydrogen bond N4-H···O8 2.18 Å, 0.082
5: C1-C2-C3-N4 -55°; C2-C3-N4-H16 49°; C2-C3-O5-H18 -162°; C2-C3-C6-C7 64°; C3-C6-C7-O8 26°; hydrogen bond N4-H···O8 2.16 Å, 0.096

CC[C@@](N)(O)CC(C)(C)C:

1: C1-C2-C3-N4 -177°; C2-C3-N4-H16 -69°; C2-C3-O5-H18 -169°; C2-C3-C6-C7 170°; C3-C6-C7-C8 166°, 0.000
2: C1-C2-C3-N4 -57°; C2-C3-N4-H16 -167°; C2-C3-O5-H18 -74°; C2-C3-C6-C7 -163°; C3-C6-C7-C8 78°, 0.012
3: C1-C2-C3-N4 -174°; C2-C3-N4-H16 60°; C2-C3-O5-H18 68°; C2-C3-C6-C7 56°; C3-C6-C7-C8 48°, 0.025
4: C1-C2-C3-N4 179°; C2-C3-N4-H16 50°; C2-C3-O5-H18 -58°; C2-C3-C6-C7 167°; C3-C6-C7-C8 47°, 0.031
5: C1-C2-C3-N4 -52°; C2-C3-N4-H16 -169°; C2-C3-O5-H18 -77°; C2-C3-C6-C7 -55°; C3-C6-C7-C8 -164°, 0.034

CC[C@@](N)(O)CCC#N:

1: C1-C2-C3-N4 180°; C2-C3-N4-H15 165°; C2-C3-O5-H17 -51°; C2-C3-C6-C7 64°; C3-C6-C7-C8 -79°, 0.000
2: C1-C2-C3-N4 176°; C2-C3-N4-H15 176°; C2-C3-O5-H17 175°; C2-C3-C6-C7 57°; C3-C6-C7-C8 175°, 0.006
3: C1-C2-C3-N4 -176°; C2-C3-N4-H15 -167°; C2-C3-O5-H17 -81°; C2-C3-C6-C7 51°; C3-C6-C7-C8 61°, 0.007
4: C1-C2-C3-N4 -174°; C2-C3-N4-H15 -49°; C2-C3-O5-H17 -78°; C2-C3-C6-C7 -177°; C3-C6-C7-C8 -75°, 0.009
5: C1-C2-C3-N4 63°; C2-C3-N4-H15 177°; C2-C3-O5-H17 -57°; C2-C3-C6-C7 -160°; C3-C6-C7-C8 -64°, 0.013